## Geometry and vibrations (computed, isolated molecules, Å, at the energy minimum)

### CC(=O)O[C@H](C[SiH3])c1ccc(C)cc1, C11H16O2Si

30
C11H16O2Si
H -1.1230 3.0152 0.3797
H -2.7973 -1.0858 1.7921
C 0.1593 0.4294 -1.4695
H 3.0631 -1.5809 -3.2639
H 3.0715 -2.3070 -1.6627
O 0.1059 -2.0971 -2.2969
H 1.3387 2.1721 -1.0530
C -1.4589 -0.4267 0.2529
H -2.1795 -0.5741 -0.5410
H 2.3135 -3.1816 -3.0103
Si -0.9664 3.0206 -1.0862
H -0.6536 0.1250 -2.1277
C 0.4485 1.9107 -1.6303
H 1.7348 0.5644 0.7474
C 1.1802 -1.5554 -2.2545
H -0.6851 4.3990 -1.5347
C -0.1895 0.0468 -0.0558
C -1.8028 -0.7219 1.5686
H -2.3146 -0.8473 4.1786
H -0.9303 -1.9311 4.2570
H 0.6753 2.1178 -2.6784
C -0.8826 -0.5643 2.6015
C -1.2404 -0.9132 4.0184
H 1.1251 0.0302 3.0713
C 2.4930 -2.2035 -2.5792
C 0.7388 0.2054 0.9732
H -0.7476 -0.2445 4.7222
H -2.2279 2.5649 -1.7068
C 0.3950 -0.0991 2.2825
O 1.3567 -0.2681 -1.8944

Vibrational wavenumbers, cm⁻¹: 19, 32, 41, 48, 54, 82, 97, 109, 150, 189, 218, 250, 284, 323, 356, 409, 417, 469, 515, 547, 565, 604, 620, 651, 680, 726, 745, 759, 824, 836, 852, 895, 931, 943, 962, 964, 969, 984, 985, 1010, 1039, 1051, 1065, 1071, 1074, 1127, 1176, 1201, 1211, 1240, 1249, 1279, 1317, 1337, 1361, 1393, 1411, 1418, 1449, 1460, 1481, 1488, 1497, 1502, 1556, 1626, 1666, 1797, 2245, 2251, 2264, 3037, 3040, 3065, 3080, 3096, 3107, 3129, 3141, 3167, 3172, 3181, 3184, 3188
Zero-point energy: 634.0 kJ/mol
Entropy at 298.15 K (vibrations below 60 cm^-1 counted as 60): 539.2 J/(mol K)
Rotational constants (GHz): 0.683, 0.454, 0.321

### COC(CN)(CO)OC, C5H13NO3

22
C5H13NO3
H 0.2458 1.1067 2.0803
H -2.7103 1.5922 -0.8627
O -0.9673 0.5904 -0.9169
C -1.0610 -1.6992 0.6780
H 2.8127 -0.9348 -0.4450
H -1.3261 -2.1061 1.6490
H 0.2209 -1.3129 -1.7477
H 1.0575 2.0896 -0.4019
C -1.8297 1.4918 -0.2351
H 2.0366 0.9166 0.4904
H -0.5697 -2.4749 0.0877
C 0.9422 -0.6794 -1.2325
C 1.0212 1.2949 0.3421
O 0.5247 1.8512 1.5391
H -2.1180 1.1007 0.7407
O -0.1940 -0.6036 0.9301
H 1.7128 -1.9678 0.1423
N 2.0163 -1.5000 -0.7019
H -1.3631 2.4654 -0.0953
C 0.1627 0.1577 -0.2113
H -1.9600 -1.3764 0.1554
H 1.3458 -0.0020 -1.9846

Vibrational wavenumbers, cm⁻¹: 101, 116, 130, 137, 175, 191, 204, 226, 253, 303, 330, 370, 410, 423, 454, 587, 652, 744, 841, 876, 900, 1048, 1054, 1099, 1121, 1133, 1147, 1185, 1191, 1192, 1221, 1236, 1267, 1296, 1377, 1385, 1394, 1448, 1474, 1484, 1493, 1500, 1507, 1511, 1515, 1529, 1676, 3024, 3031, 3040, 3065, 3104, 3105, 3111, 3114, 3146, 3150, 3514, 3598, 3806
Zero-point energy: 506.7 kJ/mol
Entropy at 298.15 K (vibrations below 60 cm^-1 counted as 60): 422.8 J/(mol K)
Rotational constants (GHz): 1.916, 1.395, 1.194

### C[S@](=O)[C@@H]1C=C[C@H](Cc2ccccc2)C=C1, C14H16OS

32
C14H16OS
C 0.2174 -2.9611 -0.5792
H -1.7757 -2.1708 -0.5768
H 1.9329 0.4928 -0.3287
H -0.2252 3.4344 -1.4800
H 2.6034 -0.0432 -1.8950
S 1.3995 1.9473 -2.1345
C -1.9839 0.9140 -0.5852
C 1.7280 0.3546 -1.3875
C -0.0784 2.4080 -1.1266
C -0.8066 -2.1542 -0.0946
C 0.6440 -1.3391 1.6311
C -1.7118 -0.4458 1.5219
C -1.2480 1.5580 -1.4921
C -1.7358 0.9669 0.8916
H -2.6759 -0.9202 1.3286
H -2.8328 0.3256 -0.9162
H -2.5931 1.4714 1.3562
H 1.1137 2.9641 0.6323
C -0.6075 -1.3310 1.0145
O 2.4905 2.8558 -1.7014
H 2.6350 -2.1354 1.6419
H 0.8134 -0.7148 2.4991
H 2.2586 -3.5835 -0.3317
H 0.0414 -3.5980 -1.4349
H 0.8740 -0.3063 -1.5296
C 1.4623 -2.9546 0.0407
H -1.5008 1.4871 -2.5435
C 1.6725 -2.1421 1.1496
H -0.2226 1.7943 2.2721
C 0.2372 2.4059 0.3286
H -1.6225 -0.3323 2.6041
C -0.5030 1.7523 1.2252

Vibrational wavenumbers, cm⁻¹: 45, 60, 67, 82, 87, 153, 176, 200, 229, 238, 282, 303, 350, 364, 402, 412, 467, 488, 503, 551, 586, 605, 629, 695, 712, 719, 746, 774, 782, 822, 859, 901, 904, 906, 939, 944, 958, 977, 987, 999, 1005, 1008, 1019, 1036, 1049, 1063, 1094, 1106, 1114, 1172, 1180, 1200, 1206, 1210, 1224, 1235, 1249, 1328, 1332, 1343, 1361, 1373, 1383, 1417, 1443, 1448, 1462, 1488, 1491, 1533, 1631, 1653, 1678, 1726, 2979, 3018, 3037, 3047, 3084, 3146, 3148, 3153, 3161, 3169, 3171, 3172, 3185, 3186, 3194, 3206
Zero-point energy: 695.1 kJ/mol
Entropy at 298.15 K (vibrations below 60 cm^-1 counted as 60): 508.7 J/(mol K)
Rotational constants (GHz): 0.701, 0.409, 0.324

### CO[C@H](C)CCCN, C6H15NO

23
C6H15NO
H 0.1780 -0.6964 2.5001
H -0.2346 -3.0897 0.3533
H 0.3300 0.0081 -1.7904
H 0.3371 -2.5833 -1.2414
C -0.4243 -2.4152 -0.4800
O 0.8569 -0.6300 0.5457
H -0.4487 3.1792 0.1691
H 1.7169 1.3257 -0.3581
H 1.8134 2.9143 -0.0385
H 1.9367 -0.6971 2.2478
H -1.1472 1.9716 -1.7733
C -0.3991 -0.9599 -0.0449
H -1.3973 -2.6672 -0.8997
H -1.1864 -0.7856 0.7028
H -2.0165 1.3598 -0.3725
H -0.0928 1.7071 1.0626
C -0.0807 2.1578 0.0639
C -1.0336 1.3997 -0.8507
H 1.0009 -2.1695 1.9419
C -0.6008 -0.0176 -1.2195
H -1.3584 -0.4482 -1.8773
N 1.2598 2.2153 -0.5146
C 0.9905 -1.0790 1.8738

Vibrational wavenumbers, cm⁻¹: 54, 66, 115, 167, 208, 217, 251, 290, 307, 325, 394, 458, 492, 547, 781, 808, 862, 883, 923, 942, 1022, 1049, 1072, 1127, 1133, 1154, 1175, 1180, 1185, 1220, 1262, 1303, 1337, 1362, 1384, 1397, 1410, 1412, 1435, 1479, 1480, 1488, 1494, 1502, 1509, 1510, 1520, 1665, 2966, 2992, 2997, 3024, 3039, 3043, 3059, 3068, 3079, 3087, 3122, 3124, 3131, 3503, 3588
Zero-point energy: 557.3 kJ/mol
Entropy at 298.15 K (vibrations below 60 cm^-1 counted as 60): 410.3 J/(mol K)
Rotational constants (GHz): 2.715, 1.420, 1.078

### CCO[C@H]1CC[C@@H]2C[C@H](C)OC[C@H]2[C@H]1B(O)O, C12H23BO4

40
C12H23BO4
O -2.3186 1.6926 -1.0394
H -0.9891 -2.8407 4.7451
H -1.5398 -1.7784 -0.7809
H 0.1093 -1.1799 1.7032
C -1.1314 -2.0060 4.0590
C 1.9581 1.9427 -2.1518
H 3.4141 1.9686 -3.7320
H 1.2463 0.5550 0.6554
C 3.2684 2.4046 -2.7441
C 0.5628 2.3029 -0.3005
H 1.9686 -0.0496 -2.9681
O 1.8256 2.5772 -0.8871
C -0.8926 0.4361 0.7054
H -3.2204 1.7884 -1.3568
H -0.9383 0.9951 1.6503
H -2.6668 -2.9748 2.9012
C -1.6997 -2.4997 2.7443
O -3.4284 0.1371 0.2906
H -1.8126 -1.2916 4.5173
H 2.7484 0.1135 -1.3931
O -1.9297 -1.4308 1.8363
H -0.1679 -1.5193 3.9156
C 0.6006 0.0027 -1.2931
C 0.4129 0.8163 -0.0121
H 0.5243 2.8790 0.6241
C -0.7804 -1.0459 1.0759
H -1.0386 -3.2399 2.2856
H -3.2679 -0.5314 0.9712
H 1.4959 -1.7205 -0.3928
H 1.1251 2.2700 -2.7913
C 1.8871 0.4314 -1.9898
H -0.2353 2.6482 -0.9612
C 0.5969 -1.4889 -0.9742
H 4.0943 2.0991 -2.1024
H 3.2827 3.4890 -2.8328
H -0.2447 0.2255 -1.9558
H -0.5767 -2.9579 0.0963
H 0.6605 -2.0717 -1.8955
B -2.2655 0.7543 -0.0467
C -0.6373 -1.9024 -0.1754

Vibrational wavenumbers, cm⁻¹: 44, 51, 53, 73, 98, 141, 160, 178, 192, 225, 233, 253, 267, 283, 293, 320, 349, 368, 384, 434, 446, 455, 480, 498, 509, 556, 571, 623, 667, 720, 754, 767, 804, 814, 843, 865, 899, 907, 931, 938, 993, 1006, 1011, 1033, 1042, 1061, 1078, 1088, 1108, 1118, 1120, 1127, 1134, 1147, 1157, 1173, 1197, 1208, 1210, 1220, 1245, 1266, 1279, 1293, 1310, 1320, 1329, 1340, 1348, 1358, 1370, 1378, 1390, 1395, 1401, 1406, 1411, 1420, 1422, 1423, 1434, 1434, 1476, 1491, 1493, 1496, 1502, 1504, 1506, 1516, 1520, 2960, 2968, 2985, 2997, 3002, 3010, 3017, 3027, 3031, 3042, 3044, 3044, 3064, 3069, 3078, 3095, 3100, 3121, 3122, 3131, 3133, 3696, 3834
Zero-point energy: 931.4 kJ/mol
Entropy at 298.15 K (vibrations below 60 cm^-1 counted as 60): 548.1 J/(mol K)
Rotational constants (GHz): 0.806, 0.275, 0.246

### CCO[C@H]1CC[C@@H]2C[C@H](C)OC[C@H]2[C@@H]1B(O)O, C12H23BO4

40
C12H23BO4
H 3.6919 -1.8503 3.1894
C -2.6792 0.7483 -2.2222
H 2.3097 -0.3518 -0.8503
H 0.7642 0.7165 1.5383
C 2.2491 0.1794 0.1122
H -3.2890 -0.1493 -2.1021
H -2.7376 2.6101 -3.3004
C -1.6095 0.7340 -0.0383
O 1.4188 3.0048 -0.2898
H 2.6421 1.1803 -0.0166
H -1.3697 -2.3819 1.4103
B 0.1753 2.5096 -0.5629
C 1.3178 -1.9340 1.7582
H -1.7136 0.4480 -2.6377
H 0.4374 -1.7619 -0.1765
H 1.2475 -1.4662 2.7452
H 3.5634 -3.4392 2.4177
H -1.6238 2.9358 -1.0708
H -3.0421 -0.7705 0.4643
H -1.2145 -0.8159 2.1920
H -4.3074 2.0609 -2.7008
C -1.0913 -1.3401 1.2388
H -3.5694 1.2725 -4.1007
H -1.8698 -1.2807 -0.7503
O -2.5041 1.3830 -0.9604
C 0.3579 -1.2508 0.7944
C 0.7931 0.2006 0.5705
H -1.7933 1.2677 0.8989
C -0.1278 0.9449 -0.4204
C 2.7511 -1.8175 1.2656
O -0.7795 3.3979 -0.9451
C 3.7571 -2.3818 2.2405
H 1.0522 -2.9885 1.8714
C -3.3648 1.7353 -3.1365
C -1.9895 -0.7195 0.1798
H 0.0282 0.4829 -1.4066
O 3.0897 -0.4558 1.0593
H 1.4306 3.9575 -0.4117
H 2.8318 -2.3442 0.3023
H 4.7668 -2.2701 1.8509

Vibrational wavenumbers, cm⁻¹: 26, 52, 66, 72, 94, 136, 168, 175, 223, 228, 253, 256, 271, 282, 298, 323, 331, 359, 373, 405, 419, 473, 480, 501, 529, 543, 578, 606, 652, 693, 808, 819, 828, 837, 856, 860, 896, 910, 937, 944, 996, 1007, 1023, 1040, 1045, 1069, 1073, 1096, 1113, 1126, 1129, 1138, 1142, 1153, 1160, 1162, 1186, 1190, 1193, 1216, 1245, 1252, 1269, 1298, 1308, 1313, 1335, 1344, 1350, 1359, 1376, 1386, 1388, 1392, 1396, 1400, 1405, 1416, 1418, 1423, 1431, 1437, 1478, 1491, 1495, 1496, 1502, 1506, 1509, 1513, 1534, 2947, 2950, 2964, 2973, 3005, 3015, 3018, 3021, 3027, 3034, 3043, 3047, 3064, 3065, 3069, 3084, 3122, 3128, 3132, 3134, 3176, 3621, 3841
Zero-point energy: 931.7 kJ/mol
Entropy at 298.15 K (vibrations below 60 cm^-1 counted as 60): 546.6 J/(mol K)
Rotational constants (GHz): 0.820, 0.279, 0.226